Distorted molecules: calculated positions (Å) and forces (eV/Å, ±0.009); atoms in the order of the SMILES, hydrogens last

C#CCc1ccc([SiH3])s1:

Energy above the relaxed shape: 7.309 eV

atom,x (Å),y (Å),z (Å),Fx (eV/Å),Fy (eV/Å),Fz (eV/Å)
C1,3.063,2.227,1.362,-13.084,-18.405,6.509
C2,2.204,1.127,1.841,9.243,13.450,-4.732
C3,1.339,0.075,1.884,1.635,-1.148,-3.253
C4,0.358,-0.246,0.929,-5.909,-0.748,-2.292
C5,-1.040,-0.583,1.180,5.155,1.795,-7.001
C6,-1.722,-0.562,-0.202,-5.685,-1.977,11.268
C7,-1.026,-0.520,-1.214,5.649,1.233,-7.185
Si8,-1.566,-0.548,-3.024,9.535,-2.018,1.302
S9,0.649,-0.177,-0.776,0.192,-0.114,-0.032
H10,3.523,2.959,1.121,5.778,8.991,-2.584
H11,2.014,-0.704,1.873,2.059,-2.459,-0.742
H12,1.139,-0.122,2.791,-3.006,-0.725,6.906
H13,-1.287,-0.485,2.135,-2.148,0.035,3.676
H14,-2.782,-0.789,-0.058,0.103,0.245,-0.975
H15,-0.840,-1.771,-3.677,-0.531,1.195,0.335
H16,-2.741,-0.771,-2.982,-9.727,-1.825,0.207
H17,-1.318,0.636,-3.630,0.743,2.476,-1.411

O=[N+]([O-])[C@H]1C=CC1:

Energy above the relaxed shape: 1.863 eV

atom,x (Å),y (Å),z (Å),Fx (eV/Å),Fy (eV/Å),Fz (eV/Å)
O1,-1.390,-0.078,2.190,-0.107,-2.209,-6.044
N2,-1.422,-0.628,0.702,-0.684,0.544,4.034
O3,-2.067,-1.591,0.315,0.840,1.506,1.251
C4,-0.569,0.050,-0.321,0.021,0.263,0.713
C5,0.179,1.272,0.128,-0.001,-0.015,-0.016
C6,1.377,0.717,-0.095,-0.033,-0.021,-0.019
C7,0.821,-0.633,-0.498,0.096,-0.033,0.050
H8,-1.177,0.114,-1.218,-0.085,-0.017,0.040
H9,-0.161,2.238,0.465,-0.017,-0.032,0.007
H10,2.389,1.086,-0.028,0.004,-0.003,0.004
H11,0.995,-1.439,0.213,-0.011,0.016,-0.002
H12,1.033,-0.981,-1.507,-0.023,0.000,-0.017

CC(C)(C)[C@H]1C[C@H]1/C=C/C=O:

Energy above the relaxed shape: 6.749 eV

atom,x (Å),y (Å),z (Å),Fx (eV/Å),Fy (eV/Å),Fz (eV/Å)
C1,-1.749,-0.563,2.287,13.350,0.103,6.625
C2,-0.660,-0.460,1.200,-8.765,-3.186,-4.402
C3,-1.102,-1.793,0.072,-1.553,2.385,5.918
C4,0.606,-0.776,1.518,9.026,3.927,2.396
C5,-1.104,0.687,0.419,9.354,2.733,-0.974
C6,-0.286,1.990,0.545,-3.773,-1.749,-4.248
C7,-0.213,1.196,-0.948,-12.798,6.236,5.286
C8,0.870,0.754,-1.372,11.079,-5.499,0.486
C9,1.145,0.506,-2.620,2.450,-1.063,-4.755
C10,2.490,-0.027,-3.134,-1.611,1.134,5.352
O11,2.752,-0.262,-4.247,0.745,-0.637,-3.127
H12,-1.424,-1.452,3.015,-1.356,1.632,-1.598
H13,-1.447,0.400,2.940,-1.143,-1.860,-0.925
H14,-2.617,-0.498,2.023,-9.596,0.285,-3.035
H15,-2.140,-1.625,0.025,-1.080,0.111,-1.332
H16,-0.442,-1.725,-0.656,2.302,0.242,-3.836
H17,-0.979,-2.625,0.695,0.438,-1.519,0.593
H18,1.108,0.151,2.195,-1.146,-1.617,-1.266
H19,1.464,-0.775,0.728,-2.075,-0.817,1.218
H20,0.700,-1.495,2.269,0.144,-1.831,0.530
H21,-2.013,0.904,0.194,-5.813,0.505,-0.963
H22,-0.789,2.922,0.409,-0.362,0.390,0.217
H23,0.620,2.052,0.960,3.161,-0.178,1.770
H24,-0.908,1.680,-1.806,1.294,-1.134,2.382
H25,1.698,0.368,-0.564,-1.740,1.248,-2.150
H26,0.496,0.684,-3.490,-0.190,0.179,0.735
H27,3.221,-0.167,-2.253,-0.344,-0.019,-0.895

O=C1OC[C@H](c2ccncc2)[C@@H]1c1ccncc1:

Energy above the relaxed shape: 7.382 eV

atom,x (Å),y (Å),z (Å),Fx (eV/Å),Fy (eV/Å),Fz (eV/Å)
O1,3.214,0.358,-0.125,3.151,1.350,-1.835
C2,2.511,-0.557,-0.204,-6.046,-2.277,4.503
O3,2.439,-1.767,-0.779,3.580,1.515,-3.113
C4,1.363,-2.569,-0.502,-0.525,-1.522,3.969
C5,0.321,-1.609,0.184,-0.071,-1.794,-1.529
C6,-0.615,-0.972,-0.933,8.214,-2.817,1.710
C7,-0.182,-0.595,-2.146,-4.905,1.847,-0.208
C8,-1.169,0.147,-2.931,12.244,-3.698,-2.823
N9,-2.258,0.471,-2.671,-11.941,2.296,7.284
C10,-2.669,0.109,-1.260,-0.597,-0.555,-2.053
C11,-1.756,-0.706,-0.448,-11.588,4.695,2.063
C12,1.250,-0.644,0.906,1.333,-2.025,-2.174
C13,0.642,0.598,1.266,4.154,3.459,-9.498
C14,0.091,0.820,2.343,-4.187,-3.767,12.549
C15,-0.561,1.910,2.795,-2.776,3.119,3.986
N16,-0.668,3.003,2.095,-0.004,1.012,0.257
C17,-0.002,2.990,0.976,1.778,-1.174,-6.515
C18,0.680,1.852,0.334,-2.290,-1.975,6.036
H19,0.889,-3.068,-1.359,0.842,0.173,0.074
H20,1.875,-3.350,0.310,-1.971,1.400,-2.059
H21,-0.325,-2.227,0.837,0.340,0.550,-0.186
H22,0.710,-0.769,-2.537,3.759,-0.767,-1.478
H23,-0.785,0.448,-3.883,0.254,0.134,-0.918
H24,-3.829,0.402,-1.059,3.310,-0.814,-0.117
H25,-2.210,-0.880,0.606,1.450,-0.103,-1.859
H26,1.705,-1.205,1.752,-0.319,0.534,-0.229
H27,-0.006,-0.074,3.309,0.622,2.103,-3.128
H28,-1.111,2.141,3.885,1.663,-1.746,-2.796
H29,-0.116,3.796,0.204,0.043,-0.096,1.444
H30,1.100,1.628,-0.597,0.482,0.944,-1.360

C=C[C@H]1CCC=C[C@@H]1CCl:

Energy above the relaxed shape: 2.200 eV

atom,x (Å),y (Å),z (Å),Fx (eV/Å),Fy (eV/Å),Fz (eV/Å)
C1,-1.649,-2.485,-0.253,0.486,0.282,-0.169
C2,-1.561,-1.193,0.060,-2.710,0.219,1.531
C3,-0.615,-0.140,-0.102,7.636,-5.496,-5.837
C4,-0.845,0.898,-1.103,-1.662,1.975,0.307
C5,0.353,1.715,-1.569,0.150,-0.277,0.275
C6,1.322,1.955,-0.449,0.027,-0.003,-0.032
C7,1.296,1.273,0.695,-0.157,-0.052,-0.165
C8,0.318,0.168,0.988,-0.740,1.405,1.927
C9,0.981,-0.970,1.749,-0.213,-0.216,-0.344
Cl10,2.301,-1.740,0.816,-0.022,0.008,-0.003
H11,-0.852,-2.985,-0.788,0.084,0.019,-0.024
H12,-2.516,-3.072,0.014,0.006,0.128,0.016
H13,-2.377,-0.720,0.601,-0.940,-0.652,0.270
H14,0.317,-0.889,-0.873,-1.822,1.485,1.529
H15,-1.497,1.523,-0.486,-0.456,1.123,-0.617
H16,-1.433,0.564,-1.958,0.048,-0.223,0.215
H17,0.023,2.670,-1.981,-0.083,-0.064,0.040
H18,0.865,1.194,-2.383,-0.005,-0.059,0.015
H19,2.078,2.718,-0.592,-0.010,-0.011,0.005
H20,2.021,1.499,1.469,-0.030,-0.063,-0.004
H21,-0.444,0.553,1.680,0.459,0.405,1.131
H22,1.433,-0.609,2.669,-0.042,0.072,-0.079
H23,0.268,-1.757,1.977,0.000,-0.006,0.016

FCC[SiH3]:

Energy above the relaxed shape: 0.437 eV

atom,x (Å),y (Å),z (Å),Fx (eV/Å),Fy (eV/Å),Fz (eV/Å)
F1,-1.070,-2.203,0.838,-0.060,0.405,0.296
C2,-0.342,-1.026,0.872,2.300,-0.191,-0.046
C3,-0.406,-0.316,-0.453,-2.344,-0.440,-0.125
Si4,0.560,1.195,-0.555,1.686,3.157,1.243
H5,-0.606,-0.378,1.724,-0.456,-0.466,-0.342
H6,0.752,-1.293,1.024,-1.253,-0.012,0.087
H7,-0.055,-0.948,-1.266,-0.129,-0.321,0.022
H8,-1.490,-0.039,-0.670,1.239,-0.341,0.093
H9,2.094,1.031,-0.331,-1.249,-0.158,-0.155
H10,0.417,1.878,-1.867,-0.103,-0.270,0.114
H11,0.125,2.295,0.549,0.369,-1.364,-1.186

C#CCC/C(C=O)=N/O:

Energy above the relaxed shape: 6.700 eV

atom,x (Å),y (Å),z (Å),Fx (eV/Å),Fy (eV/Å),Fz (eV/Å)
C1,2.027,-1.478,1.351,-10.308,7.985,2.547
C2,1.032,-0.868,1.841,3.642,-0.941,-3.523
C3,-0.182,-0.007,1.730,9.600,3.212,3.425
C4,-0.931,-0.218,0.710,-9.014,-0.158,-13.534
C5,-0.264,0.292,-0.887,-4.940,-10.407,5.610
C6,-0.347,1.605,-0.934,4.280,8.458,-3.741
O7,-0.516,2.500,-0.079,-0.507,-2.263,-0.986
N8,-0.385,-0.701,-1.810,2.473,5.687,1.607
O9,0.215,0.055,-2.942,-1.026,-1.556,-0.051
H10,2.696,-2.091,1.336,7.478,-6.558,-0.417
H11,0.041,1.080,1.654,0.130,-0.632,1.675
H12,-0.627,-0.460,2.440,-3.958,-1.156,6.384
H13,-1.360,-1.192,0.392,0.632,0.163,0.934
H14,-1.970,0.513,0.752,2.823,-1.869,-0.060
H15,0.217,1.871,-1.976,-1.812,0.734,1.732
H16,0.384,-0.728,-3.428,0.502,-0.700,-1.605

NC[SiH2]OC(F)(F)F:

Energy above the relaxed shape: 0.167 eV

atom,x (Å),y (Å),z (Å),Fx (eV/Å),Fy (eV/Å),Fz (eV/Å)
N1,-0.674,2.191,0.785,0.746,-0.346,0.546
C2,-0.694,1.047,-0.128,2.432,-0.021,0.397
Si3,-0.135,-0.362,0.952,-1.609,-0.746,0.704
O4,0.096,-1.798,0.108,0.490,-0.027,-0.938
C5,0.833,-1.904,-1.014,0.582,-0.113,1.391
F6,1.982,-1.164,-0.898,-0.696,-0.466,-0.309
F7,1.182,-3.170,-1.220,-0.020,0.363,0.105
F8,0.195,-1.486,-2.086,-0.204,0.310,-0.402
H9,0.283,2.511,0.948,-0.490,-0.168,-0.101
H10,-1.181,2.952,0.408,-0.476,0.803,-0.319
H11,-0.016,1.151,-0.989,-0.330,0.048,-0.027
H12,-1.658,0.852,-0.466,-1.708,-0.205,-0.627
H13,1.049,-0.022,1.696,0.599,0.203,0.177
H14,-1.232,-0.790,1.921,0.683,0.366,-0.596